Geometry, computed (isolated molecules, Å, at the energy minimum):

13
C4H5BrO3
H -1.326 -2.175 1.972
H -0.666 2.315 -1.480
Br 2.136 1.263 -1.558
O -0.658 -2.116 1.277
C 0.621 -0.579 0.024
O -0.985 0.062 1.697
O -1.451 0.458 -1.503
H 1.588 -0.858 0.442
C -0.430 -0.808 1.078
C -0.605 1.256 -1.190
H 0.730 1.541 0.457
C 0.621 0.871 -0.393
H 0.425 -1.230 -0.825

Structure: O=C[C@H](Br)CC(=O)O

17
C5H9BrO2
H 1.320 0.926 -1.551
H -0.468 -0.262 1.659
O -1.661 -1.345 -0.517
C -0.551 -1.813 -0.602
C 0.533 0.507 -0.924
H -0.418 0.737 -1.412
H 1.546 0.983 0.916
H 0.527 2.262 0.273
H 0.960 -1.332 -1.963
H -2.067 0.439 0.298
C -0.528 0.802 1.405
H -0.376 -2.890 -0.461
C 0.676 -1.006 -0.961
O -1.812 1.132 0.914
Br 2.133 -1.684 0.152
H -0.398 1.357 2.332
C 0.584 1.186 0.442

Structure: O=C[C@H](Br)CCCO

13
C3H7BrOSi
H -1.434 -0.257 -0.685
H 0.537 -2.160 0.749
C -0.377 -0.027 -0.813
C -0.435 0.861 1.566
H 2.056 -1.273 -0.878
H 0.176 -2.590 -1.598
H -0.109 1.634 2.280
Si 0.640 -1.600 -0.608
H 1.084 1.296 0.121
C 0.018 1.073 0.138
O -1.119 -0.070 1.906
H -0.232 0.313 -1.839
Br -0.806 2.799 -0.339

Structure: O=C[C@H](Br)C[SiH3]

23
C10H8BrF3O
H 0.170 0.131 2.793
C 2.060 0.448 1.854
C -0.133 0.401 0.680
C -1.359 -1.125 -0.739
C -1.391 -0.166 -1.744
H 0.273 2.326 -0.182
H 2.493 0.907 0.967
C 0.572 0.723 1.973
F -2.997 -1.393 -2.950
C -0.175 1.354 -0.340
C 2.437 -1.016 1.916
H 0.434 1.776 2.214
H -1.826 -2.086 -0.894
O 1.659 -1.886 2.213
C -0.731 -0.840 0.467
F -2.552 0.599 -3.642
F -1.127 -0.985 -3.932
Br 3.053 1.240 3.346
C -2.023 -0.486 -3.066
C -0.799 1.077 -1.548
H -0.694 -1.587 1.247
H 3.493 -1.236 1.694
H -0.837 1.824 -2.328

Structure: O=C[C@H](Br)Cc1ccc(C(F)(F)F)cc1

22
C10H9FO2
C 1.992 1.860 0.482
H -0.758 -1.552 -1.669
C -1.162 -0.261 0.607
C -0.642 -1.692 0.555
O 0.325 -3.145 -1.089
H -2.059 -0.186 -0.009
C 0.710 2.284 -1.527
C -0.262 1.394 -1.078
H 1.129 0.479 1.863
H -1.285 -3.743 1.109
C -1.617 -2.693 1.152
C -0.324 -2.157 -0.854
F 2.768 3.349 -1.157
C 1.821 2.496 -0.735
H 2.873 2.061 1.072
H -1.141 1.223 -1.686
C -0.128 0.728 0.138
H 0.612 2.805 -2.467
H 0.287 -1.805 1.122
C 1.010 0.976 0.909
H -1.475 -0.041 1.627
O -2.675 -2.382 1.635

Structure: O=CC(C=O)Cc1ccc(F)cc1

21
C9H9NO2
H -2.991 -1.208 -2.143
C -1.391 1.331 0.165
O 3.292 1.138 1.145
C 0.949 0.550 -0.331
C 1.546 -1.795 0.472
C -0.540 0.476 -0.531
C -2.516 -0.489 -1.488
N -3.338 0.324 -0.820
O 1.408 -2.235 -0.640
H 0.681 -0.300 1.652
C -2.764 1.218 -0.010
C 2.712 0.131 1.456
H -0.522 -1.150 -1.942
H 3.108 -0.524 2.253
C -1.130 -0.456 -1.381
H 1.245 1.575 -0.115
C 1.408 -0.328 0.827
H -0.992 2.085 0.830
H -3.437 1.879 0.521
H 1.802 -2.463 1.314
H 1.471 0.239 -1.234

Structure: O=CC(C=O)Cc1ccncc1